Isomers of C12H12N6O2 (calculated, isolated molecules, 298.15 K, from a machine-learned potential, ±4 kJ/mol)

| isomer | relative enthalpy (kJ/mol) |
| --- | --- |
| CNc1ncnc(/C=N/c2cccc([N+](=O)[O-])c2C)n1 | 281 |
| N[C@@H](/C=N/O)c1ccc(NC(=O)c2nccnn2)cc1 | 264 |
| COC(=O)N(c1ccnnn1)[C@@H]1CNc2cccnc21 | 187 |
| NC(=O)c1c(/C=C/c2nnc(C=O)[nH]2)ccc(N)c1N | 6 |
| C=Cc1ncnc(C(=O)n2cnc(C(N)=O)c2CC)n1 | 0 |